**Vibrations (computed, gas phase, harmonic)**

CN(C)BC[S@](C)=O, C4H12BNOS

Harmonic vibrations (cm^-1): 51, 73, 92, 165, 199, 218, 228, 268, 287, 346, 365, 375, 431, 507, 653, 697, 773, 862, 890, 947, 948, 992, 1070, 1084, 1102, 1127, 1128, 1172, 1187, 1225, 1277, 1330, 1428, 1451, 1455, 1471, 1472, 1485, 1498, 1504, 1510, 1581, 2601, 3021, 3026, 3035, 3041, 3078, 3086, 3101, 3148, 3152, 3156, 3181
Zero-point energy: 4.559 eV
Entropy at 298.15 K (vibrations below 60 cm^-1 counted as 60): 420.5 J/(mol K)
Rotational constants (GHz): 3.821, 0.881, 0.812

C=C/C=C(\C=O)C1CCC1, C9H12O

Harmonic vibrations (cm^-1): 54, 91, 127, 132, 160, 190, 210, 291, 318, 395, 450, 554, 600, 666, 691, 756, 796, 899, 925, 927, 939, 942, 964, 982, 1003, 1016, 1042, 1060, 1136, 1177, 1200, 1237, 1249, 1257, 1261, 1280, 1287, 1327, 1337, 1403, 1439, 1460, 1484, 1492, 1518, 1633, 1685, 1724, 2978, 3052, 3057, 3065, 3071, 3117, 3131, 3145, 3146, 3149, 3194, 3247
Zero-point energy: 5.091 eV
Entropy at 298.15 K (vibrations below 60 cm^-1 counted as 60): 418.0 J/(mol K)
Rotational constants (GHz): 1.911, 0.870, 0.629

O/N=C/NNCCc1ccc(F)s1, C7H10FN3OS

Harmonic vibrations (cm^-1): 20, 28, 55, 77, 112, 175, 190, 215, 275, 303, 305, 355, 368, 391, 437, 499, 514, 548, 582, 600, 692, 721, 748, 764, 795, 805, 864, 871, 950, 967, 1018, 1022, 1071, 1099, 1122, 1181, 1221, 1236, 1248, 1264, 1284, 1309, 1329, 1374, 1411, 1444, 1487, 1490, 1505, 1541, 1555, 1620, 1713, 3024, 3048, 3080, 3104, 3154, 3210, 3243, 3465, 3599, 3859
Zero-point energy: 4.808 eV
Entropy at 298.15 K (vibrations below 60 cm^-1 counted as 60): 483.3 J/(mol K)
Rotational constants (GHz): 1.647, 0.244, 0.236

COc1cnnc(S)c1, C5H6N2OS

Harmonic vibrations (cm^-1): 107, 160, 178, 218, 260, 279, 319, 424, 448, 454, 574, 610, 711, 747, 864, 899, 917, 937, 1009, 1078, 1083, 1152, 1183, 1218, 1238, 1332, 1417, 1426, 1486, 1508, 1515, 1583, 1630, 2711, 3033, 3106, 3174, 3201, 3221
Zero-point energy: 2.939 eV
Entropy at 298.15 K (vibrations below 60 cm^-1 counted as 60): 377.1 J/(mol K)
Rotational constants (GHz): 2.453, 0.984, 0.705

CS(=O)(=O)[C@H](O)C(=O)CS, C4H8O4S2

Harmonic vibrations (cm^-1): 44, 79, 97, 151, 161, 181, 212, 247, 318, 322, 338, 360, 431, 475, 512, 515, 547, 630, 737, 755, 792, 837, 879, 974, 980, 1012, 1123, 1149, 1178, 1196, 1269, 1272, 1324, 1350, 1369, 1433, 1449, 1454, 1465, 1768, 2699, 3066, 3079, 3080, 3151, 3170, 3193, 3658
Zero-point energy: 3.502 eV
Entropy at 298.15 K (vibrations below 60 cm^-1 counted as 60): 442.2 J/(mol K)
Rotational constants (GHz): 1.413, 0.797, 0.637